Effects of one substituent, computed (isolated molecules, 298.15 K, machine-learned potential, ±2 kJ/mol)

Bond dissociation enthalpy:

substituent	molecule	product	bond dissociation enthalpy (kJ/mol)
4-chlorophenyl	CP(C)C(O)(C#N)Cc1ccc(Cl)cc1	CP(C)C(O)(C#N)[CH]c1ccc(Cl)cc1 + [H]	384.6
4-(trifluoromethyl)phenyl	CP(C)C(O)(C#N)Cc1ccc(C(F)(F)F)cc1	CP(C)C(O)(C#N)[CH]c1ccc(C(F)(F)F)cc1 + [H]	385.0
4-pyridyl	CP(C)C(O)(C#N)Cc1ccncc1	CP(C)C(O)(C#N)[CH]c1ccncc1 + [H]	388.1
dihydroxyboryl	CP(C)C(O)(C#N)CB(O)O	CP(C)C(O)(C#N)[CH]B(O)O + [H]	397.7
carbamoyl	CP(C)C(O)(C#N)CC(N)=O	CP(C)C(O)(C#N)[CH]C(N)=O + [H]	401.0
silyl	CP(C)C(O)(C#N)C[SiH3]	CP(C)C(O)(C#N)[CH][SiH3] + [H]	407.0
cyanomethyl	CP(C)C(O)(C#N)CCC#N	CP(C)C(O)(C#N)[CH]CC#N + [H]	418.5
H	CP(C)C(C)(O)C#N	[CH2]C(O)(C#N)P(C)C + [H]	424.7

substituent	molecule	product	bond dissociation enthalpy (kJ/mol)
formyl	CC(=O)OCCCCCC=O	CC(=O)OCCCC[CH]C=O + [H]	376.7
methylthio	CSCCCCCOC(C)=O	CS[CH]CCCCOC(C)=O + [H]	388.1
methoxy	COCCCCCOC(C)=O	CO[CH]CCCCOC(C)=O + [H]	393.8
carbamoyl	CC(=O)OCCCCCC(N)=O	CC(=O)OCCCC[CH]C(N)=O + [H]	395.9
acetamido	CC(=O)NCCCCCOC(C)=O	CC(=O)N[CH]CCCCOC(C)=O + [H]	400.8
nitro	CC(=O)OCCCCC[N+](=O)[O-]	CC(=O)OCCCC[CH][N+](=O)[O-] + [H]	405.1
cyclopropyl	CC(=O)OCCCCCC1CC1	CC(=O)OCCCC[CH]C1CC1 + [H]	406.7
chloro	CC(=O)OCCCCCCl	CC(=O)OCCCC[CH]Cl + [H]	408.8
benzyl	CC(=O)OCCCCCCc1ccccc1	CC(=O)OCCCC[CH]Cc1ccccc1 + [H]	409.8
isopropyl	CC(=O)OCCCCCC(C)C	CC(=O)OCCCC[CH]C(C)C + [H]	414.5
bromo	CC(=O)OCCCCCBr	CC(=O)OCCCC[CH]Br + [H]	414.9
fluoro	CC(=O)OCCCCCF	CC(=O)OCCCC[CH]F + [H]	417.0

Oxime formation with NO:

substituent	molecule	product	reaction enthalpy (kJ/mol)
cyano	N#Cc1cccc(C(=O)CCl)c1	N#Cc1cccc(C(CCl)=NO)c1 + O	-48.8
bromo	O=C(CCl)c1cccc(Br)c1	ON=C(CCl)c1cccc(Br)c1 + O	-47.4
acetoxy	CC(=O)Oc1cccc(C(=O)CCl)c1	CC(=O)Oc1cccc(C(CCl)=NO)c1 + O	-46.6
carbamoyl	NC(=O)c1cccc(C(=O)CCl)c1	NC(=O)c1cccc(C(CCl)=NO)c1 + O	-46.6
methoxycarbonyl	COC(=O)c1cccc(C(=O)CCl)c1	COC(=O)c1cccc(C(CCl)=NO)c1 + O	-46.4
mercapto	O=C(CCl)c1cccc(S)c1	ON=C(CCl)c1cccc(S)c1 + O	-46.2
aminomethyl	NCc1cccc(C(=O)CCl)c1	NCc1cccc(C(CCl)=NO)c1 + O	-44.9
amino	Nc1cccc(C(=O)CCl)c1	Nc1cccc(C(CCl)=NO)c1 + O	-44.8
acetamido	CC(=O)Nc1cccc(C(=O)CCl)c1	CC(=O)Nc1cccc(C(CCl)=NO)c1 + O	-44.5
cyclopropyl	O=C(CCl)c1cccc(C2CC2)c1	ON=C(CCl)c1cccc(C2CC2)c1 + O	-44.3
dimethylamino	CN(C)c1cccc(C(=O)CCl)c1	CN(C)c1cccc(C(CCl)=NO)c1 + O	-43.6
trifluoromethyl	O=C(CCl)c1cccc(C(F)(F)F)c1	ON=C(CCl)c1cccc(C(F)(F)F)c1 + O	-42.0